Tautomeric equilibria, calculated (gas phase, 298.15 K, ±0.013 eV)

tautomer A: tautomer B; ΔH (A to B) (eV); ΔG (A to B) (eV)
[O-][N+](O)=CP[SiH3]: O=[N+]([O-])CP[SiH3]; -0.386; -0.398